Calculated isomers of C7H14N2O2 (isolated molecules, 298.15 K, machine-learned potential, ±0.9 kJ/mol)

isomer	enthalpy above the lowest of these (kJ/mol)
CCCC(=O)O/N=C/N(C)C	0.0
CCCC(=O)O/N=C\N(C)C	14.0